Enthalpies of isomers, computed (isolated molecules, 298.15 K):

C11H12N2O (±1 kJ/mol):

isomer: relative enthalpy (kJ/mol)
N#CCCO/C=C\c1ccc(N)cc1: 2
N#CCCO/C=C/c1ccc(N)cc1: 0

C7H12FN (±1.7 kJ/mol):

N=C(CF)CC1CCC1: 0
FC[C@@H]1N[C@H]1C1CCC1: 71
CN(C)C=C=CCCF: 95
C=C[C@@H](F)C[C@@H](N)C=C: 6

C14H17FN4O3 (±1.3 kJ/mol):

O=Cc1cnnc(F)c1NC(=O)[C@@H]1CN[C@H]2OCCC[C@@H]2C1: 7
O=Cc1cnnc(F)c1NC(=O)[C@@H]1CN[C@@H]2OCCC[C@@H]2C1: 0
O=Cc1cnnc(F)c1NC(=O)[C@@H]1CN[C@H]2OCCC[C@H]2C1: 23
O=Cc1cnnc(F)c1NC(=O)[C@@H]1CN[C@@H]2OCCC[C@H]2C1: 7

C10H10N4 (±3 kJ/mol):

CN(C)c1nc2ccc(C#N)cc2[nH]1: 9
c1ncc2nnc3c(c2n1)CCCC3: 84
c1ncc2cc3c(nc2n1)CCCN3: 0
c1cncc(CCc2cncnn2)c1: 147
C(=C/C1CC1)/c1nc2ccnnc2[nH]1: 201
N#C[C@@]12NCC[C@@H]1Cc1nnccc12: 158

C8H14 (±0.8 kJ/mol):

C[C@@H]1CC[C@H]2CC[C@@H]21: 87
C[C@@H]1CC[C@@H]2CC[C@@H]21: 0
C[C@@H]1CC[C@H]2CC[C@H]21: 0
C[C@@H]1CC[C@@H]2CC[C@H]21: 84

C5H7FO3 (±1.7 kJ/mol):

O=C[C@@H](O)C(=O)CCF: 98
O=C(O)C[C@@H]1O[C@H]1CF: 104
CC(=O)OCC(=O)CF: 44
CC(=O)OC(=O)CCF: 0
O=C1O[C@@H](CO)C[C@@H]1F: 42

C8H11NO2 (±0.9 kJ/mol):

CC#C[C@@H]1NC(=O)[C@H]1COC: 0
CC#C[C@@H]1NC(=O)[C@@H]1COC: 2

C9H17NO2S (±1 kJ/mol):

CS(=O)(=O)[C@@H]1CCC[C@@H](C2CC2)N1: 2
CS(=O)(=O)[C@@H]1CCC[C@H](C2CC2)N1: 0